## Reaction thermochemistry, computed (isolated molecules, 298.15 K, ±3 kJ/mol)

| reaction | heat of reaction (kJ/mol) |
| --- | --- |
| CC(=O)NCSCc1ccc(Cl)cc1 + methane, C ⇌ ethane, CC + O=CNCSCc1ccc(Cl)cc1 | 39.3 |
| C=C(O)CC#CC + chlorine, ClCl ⇌ C=C(O)CC#CCCl + hydrogen chloride, Cl | -101.8 |
| COC(=O)c1c[nH]c2cc(C(N)=O)ccc12 + methane, C ⇌ methyl formate, COC=O + Cc1c[nH]c2cc(C(N)=O)ccc12 | 49.8 |
| CC(=O)NCCCC(=O)O ⇌ CCCNC(C)=O + carbon dioxide, O=C=O | -22.6 |